**Bonds broken and formed, computed (isolated molecules, 298.15 K, bond dissociation enthalpies in kJ/mol, machine-learned potential, ±2 kJ/mol)**

O=CC1COC1=O + CCl -> CC=O + O=C1OCC1Cl: ΔH 3 kJ/mol
  broken: C-C in O=CC1COC1=O 339, C-Cl in CCl 350
  formed: C-C in CC=O 353, C-Cl in O=C1OCC1Cl 333

C=C(C)C1CCOC1=O + O -> C=C(O)C1CCOC1=O + C: ΔH 15 kJ/mol
  broken: C-C in C=C(C)C1CCOC1=O 418, O-H in O 496
  formed: C-O in C=C(O)C1CCOC1=O 461, C-H in C 438

C=CC1COC(=O)C1 + CCl -> C=C(C)C1COC(=O)C1 + Cl: ΔH -43 kJ/mol
  broken: C-H in C=CC1COC(=O)C1 455, C-Cl in CCl 350
  formed: C-C in C=C(C)C1COC(=O)C1 417, H-Cl in Cl 431

CC1COC(=O)C1 + S -> O=C1CC(S)CO1 + C: ΔH 11 kJ/mol
  broken: C-C in CC1COC(=O)C1 371, S-H in S 380
  formed: C-S in O=C1CC(S)CO1 302, C-H in C 438

CCC1COC(=O)C1N + C -> CN + CCC1COC(=O)C1: ΔH 31 kJ/mol
  broken: N-C in CCC1COC(=O)C1N 346, C-H in C 438
  formed: N-C in CN 352, C-H in CCC1COC(=O)C1 401